**Reaction enthalpies from bond strengths, calculated (isolated molecules, 298.15 K, bond dissociation enthalpies in kcal/mol, ±0.5 kcal/mol)**

CC(C)(O)CC(N)=O + water, O → NC(=O)CO + 2-propanol, CC(C)O
Broken: C-C in CC(C)(O)CC(N)=O 85.5, O-H in water, O 118.6
Formed: C-O in NC(=O)CO 92.2, C-H in 2-propanol, CC(C)O 94.0
ΔH = 204.1 - 186.2 = 17.9 kcal/mol

COc1cc(=O)cco1 + ammonia, N → CON + O=c1ccocc1
Broken: O-C in COc1cc(=O)cco1 107.3, N-H in ammonia, N 107.2
Formed: O-N in CON 55.3, C-H in O=c1ccocc1 112.9
ΔH = 214.5 - 168.2 = 46.3 kcal/mol

C#CCC(=C)O + hydrogen peroxide, OO → C=C(O)CO + hydroxyacetylene, C#CO
Broken: C-C in C#CCC(=C)O 112.3, O-O in hydrogen peroxide, OO 50.1
Formed: C-O in C=C(O)CO 82.0, C-O in hydroxyacetylene, C#CO 122.4
ΔH = 162.4 - 204.4 = -42.0 kcal/mol

CC1(NO)CCCCC1 + hydrogen, [H][H] → CC1(N)CCCCC1 + water, O
Broken: N-O in CC1(NO)CCCCC1 63.2, H-H in hydrogen, [H][H] 104.1
Formed: N-H in CC1(N)CCCCC1 100.4, O-H in water, O 118.6
ΔH = 167.3 - 219.0 = -51.7 kcal/mol

CCN1CC1N(C)C + hydrogen bromide, Br → bromomethane, CBr + CN(C)C1CN1C
Broken: C-C in CCN1CC1N(C)C 86.3, Br-H in hydrogen bromide, Br 87.2
Formed: C-Br in bromomethane, CBr 70.2, C-H in CN(C)C1CN1C 95.8
ΔH = 173.5 - 166.0 = 7.5 kcal/mol